Bond strengths (calculated, gas phase, 298.15 K, ±2 kJ/mol)

**CC(=O)NCNc1cccc(C#N)c1**

bond: radicals formed; bond dissociation enthalpy (kJ/mol)
C-C: CC(=O)NCNc1c[c]ccc1 + [C]#N; 559
C-H: CC(=O)NCNc1cc[c]c(C#N)c1 + hydrogen atom, [H]; 484
C-H: CC(=O)NCNc1c[c]cc(C#N)c1 + hydrogen atom, [H]; 473
C-H: CC(=O)NCNc1[c]c(C#N)ccc1 + hydrogen atom, [H]; 472
C-H: CC(=O)NCNc1[c]ccc(C#N)c1 + hydrogen atom, [H]; 468
N-H: CC(=O)[N]CNc1cccc(C#N)c1 + hydrogen atom, [H]; 456
C-N: CC(=O)NC[NH] + N#Cc1c[c]ccc1; 432
C-H: [CH2]C(=O)NCNc1cccc(C#N)c1 + hydrogen atom, [H]; 412
C-N: acetyl radical, C[C]=O + N#Cc1cccc(NC[NH])c1; 409
C-H: CC(=O)N[CH]Nc1cccc(C#N)c1 + hydrogen atom, [H]; 392
N-H: CC(=O)NC[N]c1cccc(C#N)c1 + hydrogen atom, [H]; 384
C-N: CC([NH])=O + [CH2]Nc1cccc(C#N)c1; 378
C-C: methyl radical, [CH3] + N#Cc1cccc(NCN[C]=O)c1; 375
C-N: [CH2]NC(C)=O + N#Cc1cccc([NH])c1; 302

**CC(=O)NCNc1cccc(C(=O)O)c1**

C-H: CC(=O)NCNc1cc[c]c(C(=O)O)c1 + hydrogen atom, [H]; 485
C-H: CC(=O)NCNc1c[c]cc(C(=O)O)c1 + hydrogen atom, [H]; 472
C-H: CC(=O)NCNc1[c]c(C(=O)O)ccc1 + hydrogen atom, [H]; 471
C-H: CC(=O)NCNc1[c]ccc(C(=O)O)c1 + hydrogen atom, [H]; 469
C-O: CC(=O)NCNc1cccc([C]=O)c1 + hydroxyl radical, [OH]; 456
O-H: CC(=O)NCNc1cccc(C([O])=O)c1 + hydrogen atom, [H]; 455
N-H: CC(=O)[N]CNc1cccc(C(=O)O)c1 + hydrogen atom, [H]; 453
C-C: CC(=O)NCNc1c[c]ccc1 + O=[C]O; 448
C-N: CC(=O)NC[NH] + O=C(O)c1c[c]ccc1; 431
C-N: acetyl radical, C[C]=O + [NH]CNc1cccc(C(=O)O)c1; 412
C-H: [CH2]C(=O)NCNc1cccc(C(=O)O)c1 + hydrogen atom, [H]; 411
C-H: CC(=O)N[CH]Nc1cccc(C(=O)O)c1 + hydrogen atom, [H]; 393
N-H: CC(=O)NC[N]c1cccc(C(=O)O)c1 + hydrogen atom, [H]; 382
C-N: CC([NH])=O + [CH2]Nc1cccc(C(=O)O)c1; 379
C-C: methyl radical, [CH3] + O=[C]NCNc1cccc(C(=O)O)c1; 374
C-N: [CH2]NC(C)=O + [NH]c1cccc(C(=O)O)c1; 300

**CC(=O)NCNc1cccc(C(C)(C)C)c1**

C-H: CC(=O)NCNc1cc[c]c(C(C)(C)C)c1 + hydrogen atom, [H]; 470
C-H: CC(=O)NCNc1c[c]cc(C(C)(C)C)c1 + hydrogen atom, [H]; 469
C-H: CC(=O)NCNc1[c]ccc(C(C)(C)C)c1 + hydrogen atom, [H]; 468
C-H: CC(=O)NCNc1[c]c(C(C)(C)C)ccc1 + hydrogen atom, [H]; 461
N-H: CC(=O)[N]CNc1cccc(C(C)(C)C)c1 + hydrogen atom, [H]; 449
C-N: CC(=O)NC[NH] + CC(C)(C)c1c[c]ccc1; 427
C-H: [CH2]C(C)(C)c1cccc(NCNC(C)=O)c1 + hydrogen atom, [H]; 427
C-H: [CH2]C(=O)NCNc1cccc(C(C)(C)C)c1 + hydrogen atom, [H]; 411
C-N: acetyl radical, C[C]=O + CC(C)(C)c1cccc(NC[NH])c1; 410
C-C: CC(=O)NCNc1c[c]ccc1 + tert-butyl radical, C[C](C)C; 410
C-H: CC(=O)N[CH]Nc1cccc(C(C)(C)C)c1 + hydrogen atom, [H]; 391
C-N: CC([NH])=O + [CH2]Nc1cccc(C(C)(C)C)c1; 378
N-H: CC(=O)NC[N]c1cccc(C(C)(C)C)c1 + hydrogen atom, [H]; 374
C-C: methyl radical, [CH3] + CC(C)(C)c1cccc(NCN[C]=O)c1; 373
C-C: C[C](C)c1cccc(NCNC(C)=O)c1 + methyl radical, [CH3]; 317
C-N: [CH2]NC(C)=O + CC(C)(C)c1cccc([NH])c1; 293

**CC(=O)NCNc1cccc(C(C)C)c1**

C-H: CC(=O)NCNc1cc[c]c(C(C)C)c1 + hydrogen atom, [H]; 473
C-H: CC(=O)NCNc1[c]c(C(C)C)ccc1 + hydrogen atom, [H]; 472
C-H: CC(=O)NCNc1c[c]cc(C(C)C)c1 + hydrogen atom, [H]; 469
C-H: CC(=O)NCNc1[c]ccc(C(C)C)c1 + hydrogen atom, [H]; 468
N-H: CC(=O)[N]CNc1cccc(C(C)C)c1 + hydrogen atom, [H]; 455
C-N: CC(=O)NC[NH] + CC(C)c1c[c]ccc1; 428
C-H: [CH2]C(C)c1cccc(NCNC(C)=O)c1 + hydrogen atom, [H]; 425
C-C: CC(=O)NCNc1c[c]ccc1 + isopropyl radical, C[CH]C; 421
C-H: [CH2]C(=O)NCNc1cccc(C(C)C)c1 + hydrogen atom, [H]; 415
C-N: acetyl radical, C[C]=O + CC(C)c1cccc(NC[NH])c1; 412
C-H: CC(=O)N[CH]Nc1cccc(C(C)C)c1 + hydrogen atom, [H]; 391
C-N: CC([NH])=O + [CH2]Nc1cccc(C(C)C)c1; 379
N-H: CC(=O)NC[N]c1cccc(C(C)C)c1 + hydrogen atom, [H]; 375
C-C: methyl radical, [CH3] + CC(C)c1cccc(NCN[C]=O)c1; 373
C-H: C[C](C)c1cccc(NCNC(C)=O)c1 + hydrogen atom, [H]; 363
C-C: C[CH]c1cccc(NCNC(C)=O)c1 + methyl radical, [CH3]; 322
C-N: [CH2]NC(C)=O + CC(C)c1cccc([NH])c1; 294

**CC(=O)NCNc1cccc(C(N)=O)c1**

C-H: CC(=O)NCNc1[c]ccc(C(N)=O)c1 + hydrogen atom, [H]; 475
C-H: CC(=O)NCNc1c[c]cc(C(N)=O)c1 + hydrogen atom, [H]; 471
C-H: CC(=O)NCNc1cc[c]c(C(N)=O)c1 + hydrogen atom, [H]; 469
N-H: CC(=O)NCNc1cccc(C([NH])=O)c1 + hydrogen atom, [H]; 469
C-H: CC(=O)NCNc1[c]c(C(N)=O)ccc1 + hydrogen atom, [H]; 469
N-H: CC(=O)[N]CNc1cccc(C(N)=O)c1 + hydrogen atom, [H]; 454
C-N: CC(=O)NC[NH] + NC(=O)c1c[c]ccc1; 437
C-C: CC(=O)NCNc1c[c]ccc1 + N[C]=O; 427
C-N: acetyl radical, C[C]=O + [NH]CNc1cccc(C(N)=O)c1; 415
C-H: [CH2]C(=O)NCNc1cccc(C(N)=O)c1 + hydrogen atom, [H]; 414
C-N: CC(=O)NCNc1cccc([C]=O)c1 + amino radical, [NH2]; 413
C-H: CC(=O)N[CH]Nc1cccc(C(N)=O)c1 + hydrogen atom, [H]; 396
N-H: CC(=O)NC[N]c1cccc(C(N)=O)c1 + hydrogen atom, [H]; 385
C-N: CC([NH])=O + [CH2]Nc1cccc(C(N)=O)c1; 383
C-C: methyl radical, [CH3] + NC(=O)c1cccc(NCN[C]=O)c1; 374
C-N: [CH2]NC(C)=O + [NH]c1cccc(C(N)=O)c1; 303

**CC(=O)NCNc1cccc(C=O)c1**

C-H: CC(=O)NCNc1cc[c]c(C=O)c1 + hydrogen atom, [H]; 479
C-H: CC(=O)NCNc1[c]c(C=O)ccc1 + hydrogen atom, [H]; 476
C-H: CC(=O)NCNc1[c]ccc(C=O)c1 + hydrogen atom, [H]; 473
C-H: CC(=O)NCNc1c[c]cc(C=O)c1 + hydrogen atom, [H]; 472
N-H: CC(=O)[N]CNc1cccc(C=O)c1 + hydrogen atom, [H]; 458
C-N: CC(=O)NC[NH] + O=Cc1c[c]ccc1; 435
C-C: CC(=O)NCNc1c[c]ccc1 + formyl radical, [CH]=O; 419
C-N: acetyl radical, C[C]=O + [NH]CNc1cccc(C=O)c1; 413
C-H: [CH2]C(=O)NCNc1cccc(C=O)c1 + hydrogen atom, [H]; 411
C-H: CC(=O)N[CH]Nc1cccc(C=O)c1 + hydrogen atom, [H]; 397
N-H: CC(=O)NC[N]c1cccc(C=O)c1 + hydrogen atom, [H]; 386
C-H: CC(=O)NCNc1cccc([C]=O)c1 + hydrogen atom, [H]; 382
C-N: CC([NH])=O + [CH2]Nc1cccc(C=O)c1; 382
C-C: methyl radical, [CH3] + O=[C]NCNc1cccc(C=O)c1; 374
C-N: [CH2]NC(C)=O + [NH]c1cccc(C=O)c1; 303

**CC(=O)NCNc1cccc(CN)c1**

C-H: CC(=O)NCNc1[c]c(CN)ccc1 + hydrogen atom, [H]; 478
C-H: CC(=O)NCNc1cc[c]c(CN)c1 + hydrogen atom, [H]; 475
C-H: CC(=O)NCNc1c[c]cc(CN)c1 + hydrogen atom, [H]; 470
C-H: CC(=O)NCNc1[c]ccc(CN)c1 + hydrogen atom, [H]; 467
N-H: CC(=O)[N]CNc1cccc(CN)c1 + hydrogen atom, [H]; 451
C-N: CC(=O)NC[NH] + NCc1c[c]ccc1; 428
N-H: CC(=O)NCNc1cccc(C[NH])c1 + hydrogen atom, [H]; 418
C-H: [CH2]C(=O)NCNc1cccc(CN)c1 + hydrogen atom, [H]; 411
C-N: acetyl radical, C[C]=O + [NH]CNc1cccc(CN)c1; 411
C-C: CC(=O)NCNc1c[c]ccc1 + [CH2]N; 397
C-H: CC(=O)N[CH]Nc1cccc(CN)c1 + hydrogen atom, [H]; 390
C-N: CC([NH])=O + [CH2]Nc1cccc(CN)c1; 377
N-H: CC(=O)NC[N]c1cccc(CN)c1 + hydrogen atom, [H]; 375
C-C: methyl radical, [CH3] + NCc1cccc(NCN[C]=O)c1; 372
C-H: CC(=O)NCNc1cccc([CH]N)c1 + hydrogen atom, [H]; 335
C-N: [CH2]c1cccc(NCNC(C)=O)c1 + amino radical, [NH2]; 306
C-N: [CH2]NC(C)=O + [NH]c1cccc(CN)c1; 293

**CC(=O)NCNc1cccc(CO)c1**

C-H: CC(=O)NCNc1cc[c]c(CO)c1 + hydrogen atom, [H]; 476
C-H: CC(=O)NCNc1c[c]cc(CO)c1 + hydrogen atom, [H]; 470
C-H: CC(=O)NCNc1[c]ccc(CO)c1 + hydrogen atom, [H]; 470
C-H: CC(=O)NCNc1[c]c(CO)ccc1 + hydrogen atom, [H]; 469
N-H: CC(=O)[N]CNc1cccc(CO)c1 + hydrogen atom, [H]; 452
O-H: CC(=O)NCNc1cccc(C[O])c1 + hydrogen atom, [H]; 438
C-N: CC(=O)NC[NH] + OCc1c[c]ccc1; 430
C-C: CC(=O)NCNc1c[c]ccc1 + [CH2]O; 416
C-N: acetyl radical, C[C]=O + [NH]CNc1cccc(CO)c1; 414
C-H: [CH2]C(=O)NCNc1cccc(CO)c1 + hydrogen atom, [H]; 414
C-H: CC(=O)N[CH]Nc1cccc(CO)c1 + hydrogen atom, [H]; 393
N-H: CC(=O)NC[N]c1cccc(CO)c1 + hydrogen atom, [H]; 381
C-N: CC([NH])=O + [CH2]Nc1cccc(CO)c1; 380
C-C: methyl radical, [CH3] + O=[C]NCNc1cccc(CO)c1; 373
C-H: CC(=O)NCNc1cccc([CH]O)c1 + hydrogen atom, [H]; 344
C-O: [CH2]c1cccc(NCNC(C)=O)c1 + hydroxyl radical, [OH]; 342
C-N: [CH2]NC(C)=O + [NH]c1cccc(CO)c1; 297